Calculated positions (Å), a relaxed molecule. Atoms in the order of the SMILES, hydrogens last

26
C12H12SSi
Si 1.198 -2.979 0.062
C 2.491 -2.053 1.029
C 2.687 -0.724 1.099
C 1.832 0.315 0.511
C 2.408 1.505 0.049
C 1.617 2.485 -0.533
C 0.246 2.299 -0.659
C -0.355 1.132 -0.179
C -1.799 0.910 -0.288
C -2.466 -0.289 -0.326
C -3.873 -0.139 -0.443
C -4.256 1.172 -0.491
S -2.910 2.224 -0.390
C 0.450 0.158 0.417
H -0.054 -3.156 0.830
H 0.867 -2.281 -1.196
H 1.734 -4.320 -0.241
H 3.230 -2.665 1.539
H 3.568 -0.353 1.615
H 3.476 1.649 0.139
H 2.070 3.395 -0.901
H -0.361 3.058 -1.135
H -1.962 -1.243 -0.297
H -4.567 -0.963 -0.496
H -5.251 1.574 -0.578
H -0.019 -0.710 0.860

SMILES: [SiH3]/C=C\c1cccc(-c2cccs2)c1